Effects of one substituent, computed (gas phase, 298.15 K, from a machine-learned potential, ±0.6 kcal/mol):

Bond dissociation enthalpy

{"substituent": "dihydroxyboryl", "molecule": "CP(C)PCB(O)O", "product": "CP(C)[P]CB(O)O + [H]", "bond_dissociation_enthalpy_kcal_per_mol": 76.1}
{"substituent": "H", "molecule": "CPP(C)C", "product": "C[P]P(C)C + [H]", "bond_dissociation_enthalpy_kcal_per_mol": 78.5}
{"substituent": "trifluoromethyl", "molecule": "CP(C)PCC(F)(F)F", "product": "CP(C)[P]CC(F)(F)F + [H]", "bond_dissociation_enthalpy_kcal_per_mol": 79.1}
{"substituent": "methylsulfonyl", "molecule": "CP(C)PCS(C)(=O)=O", "product": "CP(C)[P]CS(C)(=O)=O + [H]", "bond_dissociation_enthalpy_kcal_per_mol": 79.3}
{"substituent": "cyanomethyl", "molecule": "CP(C)PCCC#N", "product": "CP(C)[P]CCC#N + [H]", "bond_dissociation_enthalpy_kcal_per_mol": 79.3}
{"substituent": "4-cyanophenyl", "molecule": "CP(C)PCc1ccc(C#N)cc1", "product": "CP(C)[P]Cc1ccc(C#N)cc1 + [H]", "bond_dissociation_enthalpy_kcal_per_mol": 79.5}

{"substituent": "dimethylamino", "molecule": "C=Cc1ccc2cc(N(C)C)oc2c1", "product": "C=Cc1[c]c2oc(N(C)C)cc2cc1 + [H]", "bond_dissociation_enthalpy_kcal_per_mol": 114.5}
{"substituent": "benzyl", "molecule": "C=Cc1ccc2cc(Cc3ccccc3)oc2c1", "product": "C=Cc1[c]c2oc(Cc3ccccc3)cc2cc1 + [H]", "bond_dissociation_enthalpy_kcal_per_mol": 114.5}
{"substituent": "tert-butyl", "molecule": "C=Cc1ccc2cc(C(C)(C)C)oc2c1", "product": "C=Cc1[c]c2oc(C(C)(C)C)cc2cc1 + [H]", "bond_dissociation_enthalpy_kcal_per_mol": 114.6}
{"substituent": "vinyl", "molecule": "C=Cc1ccc2cc(C=C)oc2c1", "product": "C=Cc1[c]c2oc(C=C)cc2cc1 + [H]", "bond_dissociation_enthalpy_kcal_per_mol": 114.7}
{"substituent": "methylthio", "molecule": "C=Cc1ccc2cc(SC)oc2c1", "product": "C=Cc1[c]c2oc(SC)cc2cc1 + [H]", "bond_dissociation_enthalpy_kcal_per_mol": 114.7}
{"substituent": "acetoxy", "molecule": "C=Cc1ccc2cc(OC(C)=O)oc2c1", "product": "C=Cc1[c]c2oc(OC(C)=O)cc2cc1 + [H]", "bond_dissociation_enthalpy_kcal_per_mol": 114.8}
{"substituent": "carbamoyl", "molecule": "C=Cc1ccc2cc(C(N)=O)oc2c1", "product": "C=Cc1[c]c2oc(C(N)=O)cc2cc1 + [H]", "bond_dissociation_enthalpy_kcal_per_mol": 114.9}
{"substituent": "fluoro", "molecule": "C=Cc1ccc2cc(F)oc2c1", "product": "C=Cc1[c]c2oc(F)cc2cc1 + [H]", "bond_dissociation_enthalpy_kcal_per_mol": 114.9}
{"substituent": "ethynyl", "molecule": "C#Cc1cc2ccc(C=C)cc2o1", "product": "C#Cc1cc2ccc(C=C)[c]c2o1 + [H]", "bond_dissociation_enthalpy_kcal_per_mol": 115.0}
{"substituent": "bromo", "molecule": "C=Cc1ccc2cc(Br)oc2c1", "product": "C=Cc1[c]c2oc(Br)cc2cc1 + [H]", "bond_dissociation_enthalpy_kcal_per_mol": 115.0}
{"substituent": "methylsulfonyl", "molecule": "C=Cc1ccc2cc(S(C)(=O)=O)oc2c1", "product": "C=Cc1[c]c2oc(S(C)(=O)=O)cc2cc1 + [H]", "bond_dissociation_enthalpy_kcal_per_mol": 115.3}
{"substituent": "methoxycarbonyl", "molecule": "C=Cc1ccc2cc(C(=O)OC)oc2c1", "product": "C=Cc1[c]c2oc(C(=O)OC)cc2cc1 + [H]", "bond_dissociation_enthalpy_kcal_per_mol": 115.7}

Deprotonation enthalpy

{"substituent": "nitro", "molecule": "COC(=O)CC(=O)N(C)C[N+](=O)[O-]", "product": "COC(=O)CC(=O)N(C)[CH-][N+](=O)[O-]", "deprotonation_enthalpy_kcal_per_mol": 340.9}
{"substituent": "formyl", "molecule": "COC(=O)CC(=O)N(C)CC=O", "product": "COC(=O)CC(=O)N(C)[CH-]C=O", "deprotonation_enthalpy_kcal_per_mol": 343.5}
{"substituent": "acetyl", "molecule": "COC(=O)CC(=O)N(C)CC(C)=O", "product": "COC(=O)CC(=O)N(C)[CH-]C(C)=O", "deprotonation_enthalpy_kcal_per_mol": 348.5}
{"substituent": "carboxy", "molecule": "COC(=O)CC(=O)N(C)CC(=O)O", "product": "COC(=O)CC(=O)N(C)[CH-]C(=O)O", "deprotonation_enthalpy_kcal_per_mol": 349.1}
{"substituent": "methoxycarbonyl", "molecule": "COC(=O)CC(=O)N(C)CC(=O)OC", "product": "COC(=O)[CH-]N(C)C(=O)CC(=O)OC", "deprotonation_enthalpy_kcal_per_mol": 351.9}
{"substituent": "cyano", "molecule": "COC(=O)CC(=O)N(C)CC#N", "product": "COC(=O)CC(=O)N(C)[CH-]C#N", "deprotonation_enthalpy_kcal_per_mol": 353.3}
{"substituent": "methylsulfonyl", "molecule": "COC(=O)CC(=O)N(C)CS(C)(=O)=O", "product": "COC(=O)CC(=O)N(C)[CH-]S(C)(=O)=O", "deprotonation_enthalpy_kcal_per_mol": 354.3}
{"substituent": "carbamoyl", "molecule": "COC(=O)CC(=O)N(C)CC(N)=O", "product": "COC(=O)CC(=O)N(C)[CH-]C(N)=O", "deprotonation_enthalpy_kcal_per_mol": 358.5}